Conformers, calculated (isolated molecules, atoms numbered as in the SMILES, hydrogens last, machine-learned potential, ±0.1 kcal/mol):

COc1noc([N+](=O)[O-])n1:

| conformer | shape | energy above the lowest (kcal/mol) |
| --- | --- | --- |
| 1 | C1-O2-C3-N4 0°; O5-C6-N7-O8 -179° | 0.00 |
| 2 | C1-O2-C3-N4 180°; O5-C6-N7-O8 180° | 1.39 |

COc1noc2c([Si](C)(C)[C@@H](N)F)cc(C(C)C)cc12:

| conformer | shape | energy above the lowest (kcal/mol) |
| --- | --- | --- |
| 1 | C1-O2-C3-N4 0°; C6-C7-Si8-C9 29°; C7-Si8-C11-N12 -53°; Si8-C11-N12-H31 55°; C14-C15-C16-C17 165° | 0.00 |
| 2 | C1-O2-C3-N4 0°; C6-C7-Si8-C9 58°; C7-Si8-C11-N12 -174°; Si8-C11-N12-H31 -177°; C14-C15-C16-C17 -63° | 0.08 |
| 3 | C1-O2-C3-N4 0°; C6-C7-Si8-C9 32°; C7-Si8-C11-N12 -48°; Si8-C11-N12-H31 -179°; C14-C15-C16-C17 -61° | 0.16 |
| 4 | C1-O2-C3-N4 0°; C6-C7-Si8-C9 -164°; C7-Si8-C11-N12 -168°; Si8-C11-N12-H31 -177°; C14-C15-C16-C17 118° | 1.37 |

COc1nonc1C(=O)c1cocn1:

| conformer | shape | energy above the lowest (kcal/mol) |
| --- | --- | --- |
| 1 | C1-O2-C3-N4 0°; N6-C7-C8-O9 -179°; C7-C8-C10-C11 0° | 0.00 |
| 2 | C1-O2-C3-N4 0°; N6-C7-C8-O9 147°; C7-C8-C10-C11 165° | 1.23 |
| 3 | C1-O2-C3-N4 3°; N6-C7-C8-O9 49°; C7-C8-C10-C11 -171° | 1.55 |

COc1nonc1OCB(O)O:

| conformer | shape | energy above the lowest (kcal/mol) |
| --- | --- | --- |
| 1 | C1-O2-C3-N4 -1°; N6-C7-O8-C9 0°; C7-O8-C9-B10 178°; O8-C9-B10-O11 -180°; C9-B10-O11-H18 180° | 0.00 |
| 2 | C1-O2-C3-N4 1°; N6-C7-O8-C9 -1°; C7-O8-C9-B10 78°; O8-C9-B10-O11 14°; C9-B10-O11-H18 -1° | 1.58 |
| 3 | C1-O2-C3-N4 1°; N6-C7-O8-C9 154°; C7-O8-C9-B10 89°; O8-C9-B10-O11 14°; C9-B10-O11-H18 -1° | 4.73 |
| 4 | C1-O2-C3-N4 7°; N6-C7-O8-C9 164°; C7-O8-C9-B10 79°; O8-C9-B10-O11 -167°; C9-B10-O11-H18 5° | 7.25 |